## Calculated electron affinities of radicals (isolated molecules, 298.15 K, machine-learned potential, ±0.5 kcal/mol)

radical: anion | electron affinity (kcal/mol)
- COC(=O)[CH]C(C)(C)N: COC(=O)[CH-]C(C)(C)N | 43.2
- COC(=O)CC(C)(C)[NH]: COC(=O)CC(C)(C)[NH-] | 26.6